**Vibrations of N[C@H]1[C@H](CO[C@@H]2OCCCS2)CCC[C@H]1S, C11H21NO2S2 (computed, isolated molecules, harmonic)**

Harmonic vibrations (cm^-1): 26, 37, 63, 92, 114, 140, 180, 196, 204, 222, 247, 264, 282, 290, 327, 333, 346, 364, 400, 422, 432, 470, 524, 536, 577, 624, 650, 684, 729, 756, 799, 848, 852, 862, 877, 889, 901, 928, 936, 972, 999, 1013, 1030, 1037, 1052, 1071, 1077, 1086, 1102, 1114, 1124, 1150, 1166, 1198, 1219, 1227, 1241, 1244, 1278, 1289, 1300, 1309, 1318, 1327, 1333, 1343, 1363, 1366, 1375, 1386, 1390, 1395, 1408, 1419, 1424, 1442, 1471, 1477, 1483, 1493, 1507, 1512, 1524, 1651, 2693, 3003, 3014, 3022, 3029, 3038, 3040, 3041, 3046, 3048, 3049, 3052, 3067, 3078, 3092, 3094, 3100, 3116, 3125, 3491, 3573
Zero-point energy: 201.5 kcal/mol
Entropy at 298.15 K (vibrations below 60 cm^-1 counted as 60): 536.4 J/(mol K)
Rotational constants (GHz): 0.645, 0.297, 0.256